## Tautomers (calculated, isolated molecules, 298.15 K, ±0.03 eV)

tautomer A	tautomer B	ΔH (A to B) (eV)	ΔG (A to B) (eV)
COC(=O)COC(=O)c1cccc(C2CC2)c1	COC(O)=COC(=O)c1cccc(C2CC2)c1	1.160	1.155
COC(=O)COC(=O)c1cccc(C=O)c1	COC(O)=COC(=O)c1cccc(C=O)c1	1.181	1.158